Isomers (calculated, isolated molecules, 298.15 K)

**C11H20N6 (±3 kJ/mol)**

isomer,relative enthalpy (kJ/mol)
C(Cc1nn[nH]n1)C[C@@H]1NCN[C@@H]2CCC[C@H]12,0
NN[C@@]12CCC[C@H](Cc3ncn[nH]3)C[C@]1(N)C2,38

**C8H7N3O (±2 kJ/mol)**

isomer,relative enthalpy (kJ/mol)
CC(=O)c1ccc2n[nH]nc2c1,0
Cc1cccc(C(=O)N=[N+]=[N-])c1,42

**C9H15FN2O5S (±1.2 kJ/mol)**

isomer,relative enthalpy (kJ/mol)
C[C@@]1([N+](=O)[O-])CC[C@@H]2C[C@@H](S(N)(=O)=O)[C@@]21OCF,0
C[C@@]1([N+](=O)[O-])CC[C@H]2C[C@@H](S(N)(=O)=O)[C@]21OCF,16
C[C@@]1([N+](=O)[O-])CC[C@@H]2C[C@@H](S(N)(=O)=O)[C@]21OCF,96
C[C@@]1([N+](=O)[O-])CC[C@H]2C[C@@H](S(N)(=O)=O)[C@@]21OCF,105

**C14H14 (±3 kJ/mol)**

isomer,relative enthalpy (kJ/mol)
Cc1ccc([C@H]2[C@@H]3C=CC=C[C@@H]32)cc1,0
C1=C[C@@H]2[C@H](C=C1)[C@H]2Cc1ccccc1,14
CC#C[C@H]1[C@@H]2[C@@H](c3ccc(C)cc3)[C@H]12,223
CC#C[C@H]1[C@@H]2[C@@H](Cc3ccccc3)[C@H]12,237
C#CC[C@H]1[C@@H]2[C@@H](c3ccc(C)cc3)[C@H]12,247
C#CC[C@H]1[C@@H]2[C@@H](Cc3ccccc3)[C@H]12,252

**C3H9NS (±1 kJ/mol)**

isomer,relative enthalpy (kJ/mol)
C[C@@H](N)CS,0
CC[C@@H](N)S,1
C[C@@H](S)CN,6
CS[C@@H](C)N,7
NCCCS,16
CCSCN,18
CSCCN,22
CCNCS,31
CNCSC,47
CN(C)CS,53

**C17H25N3O2S2 (±1.4 kJ/mol)**

isomer,relative enthalpy (kJ/mol)
CC[C@@H]1CC[C@@H]2[C@H](S(=O)(=O)c3ccncc3)C[C@]3(NC)SCN[C@]123,0
CC[C@@H]1CC[C@@H]2[C@@H](S(=O)(=O)c3ccncc3)C[C@]3(NC)SCN[C@]123,1
CC[C@@H]1CC[C@H]2[C@@H](S(=O)(=O)c3ccncc3)C[C@@]3(NC)SCN[C@@]123,15

**C6H11NOS (±1.7 kJ/mol)**

isomer,relative enthalpy (kJ/mol)
C=C(C)CC(=S)OCN,0
NCOC(=S)CC1CC1,36

**C8H11FO2 (±0.9 kJ/mol)**

isomer,relative enthalpy (kJ/mol)
CC(=O)[C@@H]1CC[C@@H](CF)C1=O,0
CC(=O)[C@@H]1CC[C@H](CF)C1=O,1